Conformers of Cc1nc2ccc(C(=O)O)cc2[nH]1 (calculated, gas phase, atoms numbered as in the SMILES, hydrogens last, ±0.1 kcal/mol):

| conformer | shape | ΔE (kcal/mol) |
| --- | --- | --- |
| 1 | C6-C7-C8-O9 179°; C7-C8-O10-H19 180° | 0.00 |
| 2 | C6-C7-C8-O9 0°; C7-C8-O10-H19 180° | 0.21 |
| 3 | C6-C7-C8-O9 -162°; C7-C8-O10-H19 7° | 5.61 |
| 4 | C6-C7-C8-O9 23°; C7-C8-O10-H19 10° | 6.82 |